Vibrations, computed (gas phase, harmonic)

**C1CCC[C@@H](O[C@]23CCCC[C@H]2CCN3)NCC1, C15H28N2O**

Harmonic vibrations (cm^-1): 29, 46, 77, 117, 132, 157, 169, 187, 194, 234, 261, 269, 284, 328, 343, 362, 370, 383, 418, 441, 477, 486, 506, 539, 574, 602, 620, 673, 700, 728, 759, 784, 801, 820, 828, 845, 865, 866, 886, 897, 926, 949, 953, 967, 980, 998, 1010, 1022, 1031, 1053, 1057, 1065, 1070, 1088, 1097, 1111, 1123, 1135, 1158, 1168, 1172, 1172, 1184, 1203, 1224, 1233, 1261, 1267, 1275, 1286, 1291, 1301, 1308, 1311, 1333, 1344, 1351, 1358, 1366, 1367, 1375, 1384, 1386, 1389, 1396, 1402, 1403, 1405, 1412, 1423, 1457, 1479, 1481, 1483, 1487, 1488, 1491, 1494, 1502, 1504, 1510, 1514, 1519, 1526, 3018, 3019, 3020, 3021, 3024, 3027, 3034, 3037, 3039, 3040, 3041, 3056, 3056, 3061, 3065, 3066, 3068, 3071, 3076, 3076, 3078, 3091, 3097, 3099, 3117, 3121, 3477, 3554
Zero-point energy: 267.4 kcal/mol
Entropy at 298.15 K (vibrations below 60 cm^-1 counted as 60): 533.1 J/(mol K)
Rotational constants (GHz): 0.804, 0.255, 0.235

**O=C(NOc1ccccc1)NOc1ccccc1, C13H12N2O3**

Harmonic vibrations (cm^-1): 35, 52, 59, 63, 71, 103, 180, 217, 258, 266, 290, 300, 378, 388, 416, 416, 507, 515, 558, 577, 608, 616, 619, 622, 686, 699, 700, 762, 765, 798, 801, 833, 835, 836, 837, 908, 908, 978, 979, 982, 997, 998, 1016, 1017, 1042, 1043, 1084, 1097, 1102, 1121, 1170, 1170, 1180, 1180, 1232, 1244, 1333, 1335, 1349, 1349, 1428, 1441, 1452, 1492, 1492, 1526, 1526, 1644, 1646, 1650, 1650, 1784, 3185, 3185, 3193, 3193, 3205, 3205, 3212, 3212, 3234, 3235, 3546, 3548
Zero-point energy: 146.3 kcal/mol
Entropy at 298.15 K (vibrations below 60 cm^-1 counted as 60): 509.3 J/(mol K)
Rotational constants (GHz): 0.575, 0.433, 0.297

**CC(=O)OCOB(O)O, C3H7BO5**

Harmonic vibrations (cm^-1): 49, 63, 74, 137, 171, 207, 330, 366, 430, 508, 534, 568, 616, 671, 684, 731, 836, 871, 993, 1036, 1058, 1076, 1129, 1172, 1207, 1285, 1344, 1401, 1431, 1463, 1475, 1479, 1487, 1541, 1783, 3069, 3082, 3146, 3162, 3187, 3689, 3891
Zero-point energy: 76.4 kcal/mol
Entropy at 298.15 K (vibrations below 60 cm^-1 counted as 60): 406.8 J/(mol K)
Rotational constants (GHz): 3.342, 0.965, 0.850

**OC[C@@H]1C[C@@H]2SCC[C@@H]2CN1, C8H15NOS**

Harmonic vibrations (cm^-1): 54, 94, 124, 170, 229, 251, 285, 332, 371, 412, 472, 500, 541, 550, 567, 620, 707, 777, 793, 830, 842, 877, 931, 954, 987, 1011, 1021, 1044, 1072, 1073, 1099, 1104, 1145, 1167, 1173, 1187, 1209, 1228, 1241, 1279, 1297, 1303, 1313, 1340, 1358, 1366, 1376, 1384, 1387, 1410, 1443, 1485, 1490, 1492, 1499, 1507, 1517, 2983, 3021, 3032, 3036, 3043, 3056, 3058, 3061, 3088, 3090, 3095, 3098, 3125, 3534, 3746
Zero-point energy: 144.9 kcal/mol
Entropy at 298.15 K (vibrations below 60 cm^-1 counted as 60): 418.7 J/(mol K)
Rotational constants (GHz): 2.214, 0.555, 0.488

**OC[C@@H]1C[C@H]2SCC[C@@H]2CN1, C8H15NOS**

Harmonic vibrations (cm^-1): 76, 109, 112, 160, 242, 254, 290, 330, 352, 420, 470, 490, 514, 556, 558, 657, 698, 766, 779, 838, 854, 883, 925, 956, 982, 1000, 1018, 1035, 1061, 1100, 1108, 1127, 1141, 1153, 1180, 1195, 1221, 1242, 1258, 1281, 1296, 1301, 1310, 1330, 1356, 1360, 1373, 1396, 1400, 1414, 1452, 1490, 1491, 1497, 1501, 1508, 1527, 2993, 3001, 3030, 3033, 3036, 3042, 3060, 3071, 3083, 3088, 3090, 3094, 3130, 3538, 3720
Zero-point energy: 145.0 kcal/mol
Entropy at 298.15 K (vibrations below 60 cm^-1 counted as 60): 416.6 J/(mol K)
Rotational constants (GHz): 2.014, 0.597, 0.516

**O=S(=O)(NCc1ccccc1)c1cccc(Br)c1, C13H12BrNO2S**

Harmonic vibrations (cm^-1): 29, 37, 50, 60, 87, 118, 174, 182, 189, 232, 268, 301, 326, 335, 346, 406, 416, 428, 444, 467, 509, 527, 572, 592, 627, 658, 666, 692, 709, 758, 768, 796, 812, 859, 880, 916, 927, 931, 988, 996, 1004, 1007, 1014, 1020, 1047, 1072, 1092, 1108, 1108, 1134, 1174, 1184, 1194, 1198, 1240, 1262, 1293, 1317, 1330, 1344, 1368, 1402, 1440, 1444, 1488, 1498, 1501, 1534, 1619, 1627, 1636, 1655, 3049, 3100, 3174, 3179, 3188, 3195, 3197, 3208, 3210, 3216, 3228, 3569
Zero-point energy: 142.9 kcal/mol
Entropy at 298.15 K (vibrations below 60 cm^-1 counted as 60): 537.4 J/(mol K)
Rotational constants (GHz): 0.463, 0.258, 0.212